## Computed tautomeric equilibria (gas phase, 298.15 K, machine-learned potential, ±0.02 eV)

tautomer A: tautomer B; ΔH (A to B) (eV); ΔG (A to B) (eV)
CSCCCCNC(C)=O: CSCCCCN=C(C)O; 0.582; 0.598
CSCCCCNC(C)=O: C=C(O)NCCCCSC; 1.149; 1.168